Computed proton affinities (gas phase, 298.15 K, machine-learned potential, ±0.6 kcal/mol):

Fc1ccc(-c2nccc(-c3cccs3)n2)cc1:

ion formed	atom	proton affinity (kcal/mol)
Fc1ccc(-c2nc(-c3cccs3)cc[nH+]2)cc1	N	225.6
Fc1ccc(-c2nccc(-c3cccs3)[nH+]2)cc1	N	222.0

Fc1ccnc(-c2ccccc2)n1:

ion formed	atom	proton affinity (kcal/mol)
Fc1cc[nH+]c(-c2ccccc2)n1	N	216.6
Fc1ccnc(-c2ccccc2)[nH+]1	N	209.8

Fc1ccnc(Br)n1:

ion formed	atom	proton affinity (kcal/mol)
Fc1cc[nH+]c(Br)n1	N	205.2
Fc1ccnc(Br)[nH+]1	N	198.6